# Conformers of CP(C)[C@H]1CCC[C@H]([C@H](C#N)Nc2nnns2)NC[C@@H]1B(O)O (calculated, isolated molecules, atoms numbered as in the SMILES, hydrogens last, ±0.004 eV)

conformer	shape	ΔE (eV)
1	C1-P2-C4-C5 64°; C7-C8-C9-C10 -179°; C8-C9-N12-C13 -136°; C9-N12-C13-N14 14°; C19-C20-B21-O22 -33°; hydrogen bond O22-H···N18 1.94 Å	0.000
2	C1-P2-C4-C5 -48°; C7-C8-C9-C10 61°; C8-C9-N12-C13 -93°; C9-N12-C13-N14 -8°; C19-C20-B21-O22 112°	0.206
3	C1-P2-C4-C5 64°; C7-C8-C9-C10 49°; C8-C9-N12-C13 -159°; C9-N12-C13-N14 -12°; C19-C20-B21-O22 32°	0.208
4	C1-P2-C4-C5 -48°; C7-C8-C9-C10 64°; C8-C9-N12-C13 -92°; C9-N12-C13-N14 163°; C19-C20-B21-O22 -67°	0.282
5	C1-P2-C4-C5 -48°; C7-C8-C9-C10 -66°; C8-C9-N12-C13 -163°; C9-N12-C13-N14 -9°; C19-C20-B21-O22 -66°	0.381